## Conformers of O[C@H]([C@@H]1CNC[C@H]2CCCO[C@H]21)[C@H]1Cc2ccccc2N1 (computed, gas phase, atoms numbered as in the SMILES, hydrogens last, machine-learned potential, ±0.4 kJ/mol)

conformer,shape,ΔE (kJ/mol)
1,H22-O1-C2-C3 102°; O1-C2-C3-C4 70°; O1-C2-C13-C14 -65°; C2 on C3 equatorial; C8 on C7 axial; O11 on C12 equatorial; C6 on C7 equatorial; C3 on C12 axial; hydrogen bond N21-H···O11 1.89 Å,0.00
2,H22-O1-C2-C3 94°; O1-C2-C3-C4 66°; O1-C2-C13-C14 -66°; hydrogen bond N21-H···O11 2.13 Å,0.18
3,H22-O1-C2-C3 102°; O1-C2-C3-C4 62°; O1-C2-C13-C14 -73°; hydrogen bond N21-H···O11 2.05 Å,1.61
4,H22-O1-C2-C3 -93°; O1-C2-C3-C4 48°; O1-C2-C13-C14 -173°; C2 on C3 axial; C8 on C7 equatorial; O11 on C12 axial; C6 on C7 axial; C3 on C12 equatorial; hydrogen bond N5-H···O1 2.29 Å,5.86
5,H22-O1-C2-C3 -171°; O1-C2-C3-C4 -57°; O1-C2-C13-C14 63°; C2 on C3 equatorial; C8 on C7 axial; O11 on C12 equatorial; C6 on C7 equatorial; C3 on C12 axial; hydrogen bond N21-H···O11 2.26 Å,6.16